Tautomeric equilibria, computed (isolated molecules, 298.15 K, ±0.4 kcal/mol)

tautomer A: tautomer B, ΔH (A to B) (kcal/mol), ΔG (A to B) (kcal/mol), B at equilibrium (%)
- C=CCC(N=O)C1CC1: C=CCC(=NO)C1CC1, -17.1, -16.6, >99